## Bond dissociation enthalpy by substituent, computed (isolated molecules, 298.15 K, ±0.6 kcal/mol)

substituent: molecule; product; bond dissociation enthalpy (kcal/mol)
phenyl: CC(C)c1ccc(-c2ccccc2)s1; CC(C)c1c[c]c(-c2ccccc2)s1 + [H]; 114.8
methyl: Cc1ccc(C(C)C)s1; Cc1[c]cc(C(C)C)s1 + [H]; 115.1
4-fluorophenyl: CC(C)c1ccc(-c2ccc(F)cc2)s1; CC(C)c1c[c]c(-c2ccc(F)cc2)s1 + [H]; 114.9
aminomethyl: CC(C)c1ccc(CN)s1; CC(C)c1c[c]c(CN)s1 + [H]; 115.0
vinyl: C=Cc1ccc(C(C)C)s1; C=Cc1[c]cc(C(C)C)s1 + [H]; 115.4
tert-butyl: CC(C)c1ccc(C(C)(C)C)s1; CC(C)c1c[c]c(C(C)(C)C)s1 + [H]; 114.5
ethynyl: C#Cc1ccc(C(C)C)s1; C#Cc1[c]cc(C(C)C)s1 + [H]; 116.3
H: CC(C)c1cccs1; CC(C)c1c[c]cs1 + [H]; 115.2
acetamido: CC(=O)Nc1ccc(C(C)C)s1; CC(=O)Nc1[c]cc(C(C)C)s1 + [H]; 115.8
fluoro: CC(C)c1ccc(F)s1; CC(C)c1c[c]c(F)s1 + [H]; 117.6
bromo: CC(C)c1ccc(Br)s1; CC(C)c1c[c]c(Br)s1 + [H]; 116.6

trifluoromethyl: CC(=O)OCC(C)OC(=O)CC(F)(F)F; CC(=O)OCC(C)[O] + O=[C]CC(F)(F)F; 103.1
phenyl: CC(=O)OCC(C)OC(=O)Cc1ccccc1; CC(=O)OCC(C)[O] + O=[C]Cc1ccccc1; 102.9
tert-butyl: CC(=O)OCC(C)OC(=O)CC(C)(C)C; CC(=O)OCC(C)[O] + CC(C)(C)C[C]=O; 102.7
mercapto: CC(=O)OCC(C)OC(=O)CS; CC(=O)OCC(C)[O] + O=[C]CS; 101.9
phenoxy: CC(=O)OCC(C)OC(=O)COc1ccccc1; CC(=O)OCC(C)[O] + O=[C]COc1ccccc1; 103.2
H: CC(=O)OCC(C)OC(C)=O; CC(=O)OCC(C)[O] + C[C]=O; 102.4